**Proton affinities of CC(=O)c1cc(CN)ccc1Cl (calculated, gas phase, 298.15 K, ±0.5 kcal/mol)**

ion formed: atom, proton affinity (kcal/mol)
- CC(=O)c1cc(C[NH3+])ccc1Cl: N, 217.3
- CC(=[OH+])c1cc(CN)ccc1Cl: O, 211.9